Geometry of CC(C)[C@@H]1[C@@H](C#N)C(Cl)(Cl)[C@@]2(C)CSC[C@H]12, C12H17Cl2NS, calculated (gas phase, Å, at the energy minimum):

33
CC(C)[C@@H]1[C@@H](C#N)C(Cl)(Cl)[C@@]2(C)CSC[C@H]12 C12H17Cl2NS
C -2.417 0.006 -1.570
C -1.453 0.814 -0.706
C -2.214 1.984 -0.087
C -0.820 -0.081 0.368
C -0.033 0.727 1.454
C -0.811 1.009 2.655
N -1.463 1.240 3.582
C 1.278 -0.051 1.720
Cl 2.519 1.005 2.424
Cl 0.984 -1.376 2.876
C 1.607 -0.583 0.313
C 2.101 0.557 -0.587
C 2.544 -1.768 0.145
S 2.004 -2.532 -1.440
C 0.390 -1.658 -1.504
C 0.227 -1.128 -0.092
H -2.835 0.632 -2.358
H -1.944 -0.852 -2.041
H -3.246 -0.359 -0.960
H -0.659 1.213 -1.345
H -1.572 2.668 0.467
H -2.981 1.621 0.599
H -2.710 2.561 -0.867
H -1.637 -0.605 0.868
H 0.271 1.689 1.041
H 3.057 0.924 -0.220
H 1.415 1.398 -0.641
H 2.254 0.176 -1.595
H 3.586 -1.471 0.050
H 2.437 -2.489 0.950
H 0.421 -0.874 -2.258
H -0.372 -2.385 -1.772
H 0.072 -2.010 0.531

Rotational constants (GHz): 0.454, 0.410, 0.273